## Deprotonation enthalpies (computed, isolated molecules, 298.15 K, machine-learned potential, ±0.5 kcal/mol)

### NCC1CSCS1

ion formed,atom,deprotonation enthalpy (kcal/mol)
[NH-]CC1CSCS1,N,384.8

### O=C(O)c1cc(C2CC2)no1

ion formed,atom,deprotonation enthalpy (kcal/mol)
O=C([O-])c1cc(C2CC2)no1,O,331.9

### CN(CC(=O)O)C(=O)CCN

ion formed,atom,deprotonation enthalpy (kcal/mol)
CN(CC(=O)[O-])C(=O)CCN,O,332.7
CN([CH-]C(=O)O)C(=O)CCN,C,356.6
CN(CC(=O)O)C(=O)[CH-]CN,C,359.3
CN(CC(=O)O)C(=O)CC[NH-],N,378.9

### Nc1c[nH]c(O)n1

ion formed,atom,deprotonation enthalpy (kcal/mol)
Nc1c[nH]c([O-])n1,O,344.5
Nc1c[n-]c(O)n1,N,349.0
[NH-]c1c[nH]c(O)n1,N,376.9

### N#CCNC(=O)CC(=O)O

ion formed,atom,deprotonation enthalpy (kcal/mol)
N#CCNC(=O)CC(=O)[O-],O,323.3
N#CC[N-]C(=O)CC(=O)O,N,324.7
N#CCNC(=O)[CH-]C(=O)O,C,332.4
N#C[CH-]NC(=O)CC(=O)O,C,347.0

### CSCN(C)C(=O)CC(=O)O

ion formed,atom,deprotonation enthalpy (kcal/mol)
CSCN(C)C(=O)[CH-]C(=O)O,C,335.0
CSCN(C)C(=O)CC(=O)[O-],O,335.9

### CC(=O)OC=CC=NS(C)(=O)=O

ion formed,atom,deprotonation enthalpy (kcal/mol)
[CH2-]C(=O)OC=CC=NS(C)(=O)=O,C,341.4
[CH2-]S(=O)(=O)N=CC=COC(C)=O,C,362.1

### C=CC=C(C(=O)C(N)=O)c1ccc(Cl)cc1

ion formed,atom,deprotonation enthalpy (kcal/mol)
C=CC=C(C(=O)C([NH-])=O)c1ccc(Cl)cc1,N,349.8